# Vibrations of CC(C)(C)c1cnc(NC(=O)[C@@H]2CO[C@@H]3CNCC[C@@H]32)[nH]1, C15H24N4O2 (calculated, gas phase, harmonic)

Vibrational wavenumbers, cm⁻¹: 15, 22, 35, 49, 82, 99, 102, 109, 143, 181, 191, 215, 229, 280, 283, 292, 297, 312, 324, 336, 357, 365, 390, 394, 423, 456, 487, 498, 545, 583, 600, 631, 644, 698, 705, 721, 736, 766, 795, 822, 832, 840, 844, 876, 910, 915, 945, 955, 958, 964, 998, 1003, 1026, 1032, 1043, 1049, 1054, 1058, 1066, 1088, 1113, 1144, 1145, 1152, 1182, 1191, 1204, 1213, 1230, 1241, 1244, 1247, 1274, 1280, 1298, 1314, 1316, 1343, 1353, 1358, 1371, 1388, 1397, 1401, 1404, 1408, 1417, 1430, 1433, 1475, 1482, 1486, 1488, 1489, 1494, 1495, 1509, 1510, 1511, 1523, 1540, 1551, 1597, 1648, 1729, 2919, 2928, 2968, 3027, 3029, 3035, 3041, 3044, 3051, 3057, 3091, 3093, 3100, 3101, 3105, 3110, 3112, 3112, 3116, 3116, 3268, 3552, 3609, 3638
Zero-point energy: 245.8 kcal/mol
Entropy at 298.15 K (vibrations below 60 cm^-1 counted as 60): 606.2 J/(mol K)
Rotational constants (GHz): 0.780, 0.126, 0.124